# Conformers of COc1cc(C2CC2)[nH]n1, computed (gas phase, atoms numbered as in the SMILES, hydrogens last, ±0.1 kcal/mol)

conformer,shape,ΔE (kcal/mol)
1,C1-O2-C3-C4 -180°; C4-C5-C6-C7 -35°,0.00
2,C1-O2-C3-C4 1°; C4-C5-C6-C7 125°,2.79